Enthalpies of isomers, calculated (isolated molecules, 298.15 K):

C14H22N2O2S2 (±1.3 kJ/mol):

isomer: enthalpy above the lowest of these (kJ/mol)
- O=S(=O)(N[C@H]1CC[C@H]2CCCC[C@H]2NC1)c1cccs1: 21.9
- O=S(=O)(N[C@H]1CC[C@@H]2CCCC[C@@H]2NC1)c1cccs1: 12.4
- O=S(=O)(N[C@H]1CC[C@H]2CCCC[C@@H]2NC1)c1cccs1: 8.4
- O=S(=O)(N[C@H]1CC[C@@H]2CCCC[C@H]2NC1)c1cccs1: 0.0

C6H9FO (±0.8 kJ/mol):

- O[C@H](F)/C=C\C1CC1: 0.5
- O[C@H](F)/C=C/C1CC1: 0.0

C12H12S (±1 kJ/mol):

- C=C/C=C/C=C\C=C/c1cccs1: 16.6
- C=C/C=C/C=C/C=C\c1cccs1: 8.8
- C=C/C=C/C=C\C=C\c1cccs1: 6.0
- C=C/C=C/C=C/C=C/c1cccs1: 0.0

C5H10F3NO2 (±2 kJ/mol):

- COC(CN)(OC)C(F)(F)F: 81.9
- CN(C)CC(O)(O)C(F)(F)F: 10.2
- NC[C@H](CO)COC(F)(F)F: 8.6
- NCC[C@H](CO)OC(F)(F)F: 0.0

C5H8N2O2 (±0.8 kJ/mol):

- NCCC(=O)/N=C\C=O: 5.2
- NCCC(=O)/N=C/C=O: 0.0

C8H6N10O3S (±4 kJ/mol):

- O=C(Nc1nnon1)N(Cc1cnon1)c1cnc(S)nn1: 210.7
- O=C(Oc1ccnnc1N(CO)c1nnsn1)n1cnnn1: 0.0

C15H26N4O3S (±1.4 kJ/mol):

- COC(=O)[C@H]1CCCC[C@@H]1CSc1nnc(NO)n1C(C)(C)C: 6.9
- COC(=O)[C@H]1CCCC[C@H]1CSc1nnc(NO)n1C(C)(C)C: 0.0

C19H26N4O (±4 kJ/mol):

- C=C(c1ncnnc1C#CC)N(C)[C@H]1CCOC[C@H]2CCC[C@@H]2C1: 419.3
- C#C[C@H]1CC[C@@](C#N)(NCC[C@H]2C[C@H]3CCN[C@H]3CO2)C[C@H]1C#N: 258.4
- C[C@H]1c2[nH]cnc2C[C@H]1C#C[C@H]1C[C@H]2[C@@H]3NCOC[C@@H]3CN[C@H]2C1: 235.2
- CN(c1ccccc1)c1cnc(CC[C@H]2CCCCOCC2)nn1: 195.9
- CC(=O)N[C@H]1CCCC[C@@H](/C(C)=N/c2ccc3c[nH]nc3c2)CC1: 52.9
- CC(=O)N[C@H]1CCCC[C@@H](NCc2cc3ccncc3cn2)CC1: 0.0